Acidities (calculated, gas phase, 298.15 K, ±0.5 kcal/mol):

NC1Cc2nsnc2C1:

{"ion_formed": "[NH-]C1Cc2nsnc2C1", "atom": "N", "deprotonation_enthalpy_kcal_per_mol": 379.5}

O=C(CCl)OCS:

{"ion_formed": "O=C(CCl)OC[S-]", "atom": "S", "deprotonation_enthalpy_kcal_per_mol": 339.5}
{"ion_formed": "O=C([CH-]Cl)OCS", "atom": "C", "deprotonation_enthalpy_kcal_per_mol": 353.8}